**Bond dissociation enthalpies of N#CCC(=S)CC1CO1, calculated (gas phase, 298.15 K, machine-learned potential, ±2 kJ/mol)**

bond,radicals formed,bond dissociation enthalpy (kJ/mol)
C-C,[CH2]C#N + S=[C]CC1CO1,316.9
C-C,[CH2]C(=S)CC#N + [CH]1CO1,324.1
C-H,N#C[CH]C(=S)CC1CO1 + [H],335.0
C-H,N#CCC(=S)[CH]C1CO1 + [H],344.9
C-C,N#CC[C]=S + [CH2]C1CO1,355.9
C-C,[C]#N + [CH2]C(=S)CC1CO1,421.3
C-H,N#CCC(=S)C[C]1CO1 + [H],428.8
C-H,N#CCC(=S)CC1[CH]O1 + [H],437.8